Computed bonds broken and formed (isolated molecules, 298.15 K, bond dissociation enthalpies in kcal/mol, machine-learned potential, ±0.4 kcal/mol):

FCCCF + water, O -> OCCCF + hydrogen fluoride, F: ΔH 0.8 kcal/mol
  broken: C-F in FCCCF 113.3, O-H in water, O 118.6
  formed: C-O in OCCCF 94.8, F-H in hydrogen fluoride, F 136.3

CC(O)CCl + hydrogen bromide, Br -> OC(Br)CCl + methane, C: ΔH 2.7 kcal/mol
  broken: C-C in CC(O)CCl 86.7, Br-H in hydrogen bromide, Br 87.2
  formed: C-Br in OC(Br)CCl 66.5, C-H in methane, C 104.7

C=CC(N=C=O)C1CO1 + hydrogen chloride, Cl -> C=CC(Cl)N=C=O + ethylene oxide, C1CO1: ΔH 12.4 kcal/mol
  broken: C-C in C=CC(N=C=O)C1CO1 77.1, Cl-H in hydrogen chloride, Cl 103.0
  formed: C-Cl in C=CC(Cl)N=C=O 63.8, C-H in ethylene oxide, C1CO1 103.9

O=C1OC(O)CC1Br + hydrogen sulfide, S -> O=C1OC(O)CC1S + hydrogen bromide, Br: ΔH -3.0 kcal/mol
  broken: C-Br in O=C1OC(O)CC1Br 61.4, S-H in hydrogen sulfide, S 90.9
  formed: C-S in O=C1OC(O)CC1S 68.1, Br-H in hydrogen bromide, Br 87.2